Conformers of Clc1ccc([C@@H]2C[C@@H]2Cc2ccccc2)cc1, calculated (gas phase, atoms numbered as in the SMILES, hydrogens last, ±0.1 kcal/mol)

conformer: shape | relative energy (kcal/mol)
1: C4-C5-C6-C7 -2°; C7-C8-C9-C10 -152°; C8-C9-C10-C11 108° | 0.00
2: C4-C5-C6-C7 1°; C7-C8-C9-C10 -154°; C8-C9-C10-C11 -74° | 0.01
3: C4-C5-C6-C7 172°; C7-C8-C9-C10 -145°; C8-C9-C10-C11 -58° | 0.20
4: C4-C5-C6-C7 172°; C7-C8-C9-C10 -142°; C8-C9-C10-C11 125° | 0.29
5: C4-C5-C6-C7 148°; C7-C8-C9-C10 87°; C8-C9-C10-C11 86° | 1.16